## Bond lengths and angles of C=C(/C=C/CO)c1ccc(N)cc1 (calculated, gas phase, atoms numbered as in the SMILES, hydrogens last)

bond	length (Å)
C1=C2	1.344
C2-C3	1.466
C3=C4	1.338
C4-C5	1.498
C5-O6	1.413
C2-C7	1.482
C7:C8	1.397
C8:C9	1.387
C9:C10	1.397
C10-N11	1.397
C10:C12	1.395
C12:C13	1.388
C13:C7	1.395

angle	value (degrees)
C1-C2-C3	119.6
C1-C2-C7	120.3
C3-C2-C7	120.1
C2-C3-C4	125.6
C3-C4-C5	124.3
C4-C5-O6	114.5
C2-C7-C8	121.5
C2-C7-C13	120.7
C8-C7-C13	117.8
C7-C8-C9	121.2
C8-C9-C10	120.6
C9-C10-N11	120.6
C9-C10-C12	118.6
N11-C10-C12	120.7